# Conformers (calculated, isolated molecules, atoms numbered as in the SMILES, hydrogens last, from a machine-learned potential, ±0.4 kJ/mol)

## CC(C)(C)/C=C/C(=O)OC[Si](C)(C)C

conformer	shape	ΔE (kJ/mol)
1	C1-C2-C5-C6 120°; C5-C6-C7-O8 -2°; C6-C7-O9-C10 -178°; C7-O9-C10-Si11 93°; O9-C10-Si11-C12 62°	0.00
2	C1-C2-C5-C6 121°; C5-C6-C7-O8 0°; C6-C7-O9-C10 180°; C7-O9-C10-Si11 180°; O9-C10-Si11-C12 -60°	0.27
3	C1-C2-C5-C6 -1°; C5-C6-C7-O8 -2°; C6-C7-O9-C10 -180°; C7-O9-C10-Si11 175°; O9-C10-Si11-C12 180°	0.37
4	C1-C2-C5-C6 0°; C5-C6-C7-O8 180°; C6-C7-O9-C10 180°; C7-O9-C10-Si11 -180°; O9-C10-Si11-C12 60°	2.46
5	C1-C2-C5-C6 1°; C5-C6-C7-O8 1°; C6-C7-O9-C10 179°; C7-O9-C10-Si11 -136°; O9-C10-Si11-C12 61°	2.61

## CC(C)(C)/C=C/C(=O)OCc1ccc(F)cc1

conformer	shape	ΔE (kJ/mol)
1	C1-C2-C5-C6 121°; C5-C6-C7-O8 0°; C6-C7-O9-C10 179°; C7-O9-C10-C11 -86°; O9-C10-C11-C12 -86°	0.00
2	C1-C2-C5-C6 -119°; C5-C6-C7-O8 3°; C6-C7-O9-C10 178°; C7-O9-C10-C11 -83°; O9-C10-C11-C12 98°	0.07
3	C1-C2-C5-C6 -3°; C5-C6-C7-O8 173°; C6-C7-O9-C10 177°; C7-O9-C10-C11 -86°; O9-C10-C11-C12 95°	2.54
4	C1-C2-C5-C6 121°; C5-C6-C7-O8 -1°; C6-C7-O9-C10 180°; C7-O9-C10-C11 179°; O9-C10-C11-C12 88°	3.32

## CC(C)(C)/C=C\C(=O)OCc1ccc(F)cc1

conformer	shape	ΔE (kJ/mol)
1	C1-C2-C5-C6 176°; C5-C6-C7-O8 9°; C6-C7-O9-C10 178°; C7-O9-C10-C11 -83°; O9-C10-C11-C12 -82°	0.00
2	C1-C2-C5-C6 64°; C5-C6-C7-O8 -6°; C6-C7-O9-C10 -178°; C7-O9-C10-C11 82°; O9-C10-C11-C12 -104°	0.05
3	C1-C2-C5-C6 70°; C5-C6-C7-O8 -19°; C6-C7-O9-C10 -178°; C7-O9-C10-C11 80°; O9-C10-C11-C12 77°	0.28
4	C1-C2-C5-C6 65°; C5-C6-C7-O8 -8°; C6-C7-O9-C10 -180°; C7-O9-C10-C11 174°; O9-C10-C11-C12 99°	3.50